## Computed geometry (gas phase, Å, at the energy minimum)

### CC#CCC=C=CC, C8H10

18
C8H10
H -2.181 -0.738 -2.028
H 2.130 3.846 2.035
C 0.953 0.941 1.304
C 1.296 3.584 1.387
H 0.402 4.074 1.768
H 1.557 -0.994 1.815
H 1.712 -0.750 -0.772
C 0.831 -1.011 -0.197
H -2.248 -2.164 -3.072
C -1.079 -2.424 -1.293
C -0.116 -1.725 -0.748
H -0.181 -0.792 1.672
H -1.042 -3.505 -1.210
H -3.182 -2.126 -1.584
C -2.238 -1.823 -2.036
C 1.111 2.137 1.338
C 0.773 -0.510 1.228
H 1.501 3.979 0.394

Rotational constants (GHz): 4.756, 0.701, 0.638

### COC(=O)[C@](O)(C#N)CC(C)(C)C, C9H15NO3

28
C9H15NO3
O 1.403 1.836 0.350
C 0.194 1.051 -1.547
H -0.652 1.024 -4.017
H -0.779 -2.585 0.807
H 1.885 -0.792 0.868
H -2.302 -0.079 1.433
C -0.459 -2.016 1.681
H -1.231 -0.659 -3.842
H 0.443 -2.483 2.079
H 1.047 2.591 -0.138
H 1.059 -0.216 3.053
O -0.228 2.170 -1.691
O -0.135 0.004 -2.284
C -0.204 -0.551 1.322
C -1.071 0.286 -3.338
C 1.256 0.723 -0.482
H -1.376 1.104 0.522
H 0.823 -1.349 -0.409
C 0.969 -0.554 0.324
C -1.480 0.038 0.726
C 2.512 0.490 -1.246
N 3.487 0.302 -1.840
H -1.239 -2.090 2.439
H 0.332 1.257 2.413
H -1.761 -0.473 -0.196
H -1.998 0.665 -2.916
C 0.157 0.202 2.603
H -0.653 0.105 3.327

Rotational constants (GHz): 1.003, 0.644, 0.532

### C[C@]1(Cl)COCC[C@H]1CCO, C8H15ClO2

26
C8H15ClO2
C 1.732 0.373 1.510
H -3.558 -1.478 -0.822
H -1.745 1.354 0.331
C -0.599 -0.419 -1.495
Cl 2.218 0.951 -1.076
H -0.201 0.296 -2.218
C -0.654 1.344 0.332
H -0.453 2.711 1.999
H 2.980 -1.553 0.177
O -2.614 -1.388 -0.685
H 1.389 -2.215 0.593
H 1.321 -0.355 2.226
C -2.104 -0.472 -1.648
C 1.919 -1.529 -0.069
H -0.307 2.098 -0.377
C -0.165 1.699 1.722
H 1.803 -1.871 -1.093
C -0.147 -0.034 -0.090
H -0.202 -1.401 -1.756
C 1.373 -0.124 0.112
O 1.249 1.658 1.800
H -2.544 0.518 -1.502
H -0.564 -0.770 0.607
H 2.813 0.406 1.623
H -2.351 -0.801 -2.660
H -0.590 1.003 2.459

Rotational constants (GHz): 1.272, 0.718, 0.594

### C=Cc1coc2c1NCC2, C8H9NO

19
C8H9NO
C 0.212 -1.530 1.772
C -0.048 0.798 -1.107
C -2.389 1.569 -1.009
H -0.052 -2.515 1.381
N -0.662 -0.486 1.156
H 1.622 1.319 -2.496
C 0.067 -0.087 0.017
H -2.561 1.069 -0.066
C 1.348 -0.496 0.071
H -1.053 2.057 -2.547
C 1.221 0.829 -1.627
C 1.667 -1.205 1.337
H 0.089 -1.533 2.851
O 2.100 0.071 -0.911
H -1.576 -0.859 0.940
C -1.198 1.520 -1.617
H -3.208 2.128 -1.435
H 2.160 -0.542 2.053
H 2.264 -2.109 1.237

Rotational constants (GHz): 2.327, 1.237, 0.820